**Calculated enthalpies of homolysis of CC(=O)OCC(C)(C)C(C)C (gas phase, 298.15 K, machine-learned potential, ±2 kJ/mol)**

bond	radicals formed	enthalpy of homolysis (kJ/mol)
C-C	methyl radical ([CH3]) + CC(C)C(C)(C)CO[C]=O	393
C-O	acetyl radical (C[C]=O) + CC(C)C(C)(C)C[O]	418
C-O	CC([O])=O + [CH2]C(C)(C)C(C)C	375
C-C	[CH2]OC(C)=O + C[C](C)C(C)C	360
C-C	C[C](COC(C)=O)C(C)C + methyl radical ([CH3])	361
C-C	C[C](C)COC(C)=O + isopropyl radical (C[CH]C)	348
C-C	C[CH]C(C)(C)COC(C)=O + methyl radical ([CH3])	363
C-H	[CH2]C(=O)OCC(C)(C)C(C)C + hydrogen atom ([H])	415
C-H	CC(=O)O[CH]C(C)(C)C(C)C + hydrogen atom ([H])	410
C-H	[CH2]C(C)(COC(C)=O)C(C)C + hydrogen atom ([H])	428
C-H	C[C](C)C(C)(C)COC(C)=O + hydrogen atom ([H])	404
C-H	[CH2]C(C)C(C)(C)COC(C)=O + hydrogen atom ([H])	423